Bond dissociation enthalpies, calculated (gas phase, 298.15 K, ±2 kJ/mol)

CSC(CCC(F)(F)F)CC1CC1

| bond | radicals formed | bond dissociation enthalpy (kJ/mol) |
| --- | --- | --- |
| C-S | C[S] + FC(F)(F)CC[CH]CC1CC1 | 301.4 |
| C-S | methyl radical ([CH3]) + FC(F)(F)CCC([S])CC1CC1 | 307.9 |
| C-C | CS[CH]CCC(F)(F)F + [CH2]C1CC1 | 332.1 |
| C-C | CS[CH]CC1CC1 + [CH2]CC(F)(F)F | 347.0 |
| C-C | [CH2]C(CC1CC1)SC + [CH2]C(F)(F)F | 385.3 |
| C-H | CS[C](CCC(F)(F)F)CC1CC1 + hydrogen atom ([H]) | 389.6 |
| C-H | [CH2]SC(CCC(F)(F)F)CC1CC1 + hydrogen atom ([H]) | 392.0 |
| C-H | CSC([CH]C1CC1)CCC(F)(F)F + hydrogen atom ([H]) | 399.7 |
| C-C | [CH2]C(CCC(F)(F)F)SC + [CH]1CC1 | 408.9 |
| C-H | CSC([CH]CC(F)(F)F)CC1CC1 + hydrogen atom ([H]) | 412.7 |
| C-H | CSC(C[CH]C(F)(F)F)CC1CC1 + hydrogen atom ([H]) | 423.8 |
| C-C | [CH2]CC(CC1CC1)SC + F[C](F)F | 425.1 |
| C-H | CSC(CCC(F)(F)F)C[C]1CC1 + hydrogen atom ([H]) | 442.5 |
| C-H | CSC(CCC(F)(F)F)CC1[CH]C1 + hydrogen atom ([H]) | 455.5 |
| C-F | CSC(CC[C](F)F)CC1CC1 + fluorine atom ([F]) | 535.5 |

CSC(CCOC(C)=O)COC(C)=O

| bond | radicals formed | bond dissociation enthalpy (kJ/mol) |
| --- | --- | --- |
| C-S | C[S] + CC(=O)OC[CH]CCOC(C)=O | 299.6 |
| C-S | methyl radical ([CH3]) + CC(=O)OCCC([S])COC(C)=O | 311.5 |
| C-C | CS[CH]CCOC(C)=O + [CH2]OC(C)=O | 345.6 |
| C-C | CS[CH]COC(C)=O + [CH2]COC(C)=O | 348.8 |
| C-O | [CH2]C(CCOC(C)=O)SC + CC([O])=O | 371.5 |
| C-C | [CH2]C(COC(C)=O)SC + [CH2]OC(C)=O | 374.2 |
| C-O | [CH2]CC(COC(C)=O)SC + CC([O])=O | 374.7 |
| C-H | CS[C](CCOC(C)=O)COC(C)=O + hydrogen atom ([H]) | 384.5 |
| C-H | [CH2]SC(CCOC(C)=O)COC(C)=O + hydrogen atom ([H]) | 390.5 |
| C-C | CSC(CCO[C]=O)COC(C)=O + methyl radical ([CH3]) | 393.2 |
| C-C | CSC(CCOC(C)=O)CO[C]=O + methyl radical ([CH3]) | 398.0 |
| C-H | CSC([CH]OC(C)=O)CCOC(C)=O + hydrogen atom ([H]) | 408.8 |
| C-H | CSC(C[CH]OC(C)=O)COC(C)=O + hydrogen atom ([H]) | 410.6 |
| C-H | [CH2]C(=O)OCCC(COC(C)=O)SC + hydrogen atom ([H]) | 412.2 |
| C-H | CSC([CH]COC(C)=O)COC(C)=O + hydrogen atom ([H]) | 415.9 |
| C-H | [CH2]C(=O)OCC(CCOC(C)=O)SC + hydrogen atom ([H]) | 417.3 |
| C-O | CSC(CC[O])COC(C)=O + acetyl radical (C[C]=O) | 417.7 |
| C-O | CSC(C[O])CCOC(C)=O + acetyl radical (C[C]=O) | 419.7 |

CSC(CC[N+](=O)[O-])COC(C)=O

| bond | radicals formed | bond dissociation enthalpy (kJ/mol) |
| --- | --- | --- |
| C-N | [CH2]CC(COC(C)=O)SC + O=[N+][O-] | 265.4 |
| C-S | C[S] + CC(=O)OC[CH]CC[N+](=O)[O-] | 306.1 |
| C-S | methyl radical ([CH3]) + CC(=O)OCC([S])CC[N+](=O)[O-] | 314.2 |
| C-C | CS[CH]CC[N+](=O)[O-] + [CH2]OC(C)=O | 348.5 |
| C-C | CS[CH]COC(C)=O + [CH2]C[N+](=O)[O-] | 354.5 |
| C-O | [CH2]C(CC[N+](=O)[O-])SC + CC([O])=O | 376.2 |
| C-C | [CH2]C(COC(C)=O)SC + [CH2][N+](=O)[O-] | 383.5 |
| C-H | CS[C](CC[N+](=O)[O-])COC(C)=O + hydrogen atom ([H]) | 386.2 |
| C-H | [CH2]SC(CC[N+](=O)[O-])COC(C)=O + hydrogen atom ([H]) | 394.4 |
| C-C | CSC(CC[N+](=O)[O-])CO[C]=O + methyl radical ([CH3]) | 401.1 |
| C-H | CSC(C[CH][N+](=O)[O-])COC(C)=O + hydrogen atom ([H]) | 405.4 |
| C-H | CSC([CH]C[N+](=O)[O-])COC(C)=O + hydrogen atom ([H]) | 414.5 |
| C-H | CSC([CH]OC(C)=O)CC[N+](=O)[O-] + hydrogen atom ([H]) | 415.6 |
| C-H | [CH2]C(=O)OCC(CC[N+](=O)[O-])SC + hydrogen atom ([H]) | 423.0 |
| C-O | CSC(C[O])CC[N+](=O)[O-] + acetyl radical (C[C]=O) | 423.2 |

CSCC(C#N)CCC=O

| bond | radicals formed | bond dissociation enthalpy (kJ/mol) |
| --- | --- | --- |
| C-S | C[S] + [CH2]C(C#N)CCC=O | 311.6 |
| C-S | methyl radical ([CH3]) + N#CC(C[S])CCC=O | 312.8 |
| C-C | [CH2]SC + N#C[CH]CCC=O | 314.2 |
| C-C | CSC[CH]C#N + [CH2]CC=O | 343.0 |
| C-C | [CH2]CC(C#N)CSC + formyl radical ([CH]=O) | 358.0 |
| C-C | [CH2]C(C#N)CSC + [CH2]C=O | 359.9 |
| C-H | CSC[C](C#N)CCC=O + hydrogen atom ([H]) | 372.8 |
| C-H | CSCC(C#N)CC[C]=O + hydrogen atom ([H]) | 377.8 |
| C-H | CSCC(C#N)C[CH]C=O + hydrogen atom ([H]) | 383.5 |
| C-H | CS[CH]C(C#N)CCC=O + hydrogen atom ([H]) | 391.1 |
| C-H | [CH2]SCC(C#N)CCC=O + hydrogen atom ([H]) | 399.2 |
| C-H | CSCC(C#N)[CH]CC=O + hydrogen atom ([H]) | 423.0 |
| C-C | CSC[CH]CCC=O + [C]#N | 495.3 |

CSCC(CCN)N(C)C

| bond | radicals formed | bond dissociation enthalpy (kJ/mol) |
| --- | --- | --- |
| C-S | methyl radical ([CH3]) + CN(C)C(C[S])CCN | 302.0 |
| C-S | C[S] + [CH2]C(CCN)N(C)C | 302.4 |
| C-C | [CH2]SC + CN(C)[CH]CCN | 302.7 |
| C-N | CSC[CH]CCN + C[N]C | 316.9 |
| C-C | CSC[CH]N(C)C + [CH2]CN | 326.2 |
| C-N | C[N]C(CCN)CSC + methyl radical ([CH3]) | 327.0 |
| C-C | [CH2]C(CSC)N(C)C + [CH2]N | 343.9 |
| C-N | [CH2]CC(CSC)N(C)C + amino radical ([NH2]) | 357.0 |
| C-H | CSC[C](CCN)N(C)C + hydrogen atom ([H]) | 380.1 |
| C-H | CSCC(C[CH]N)N(C)C + hydrogen atom ([H]) | 382.7 |
| C-H | [CH2]N(C)C(CCN)CSC + hydrogen atom ([H]) | 382.7 |
| C-H | CS[CH]C(CCN)N(C)C + hydrogen atom ([H]) | 385.8 |
| C-H | [CH2]SCC(CCN)N(C)C + hydrogen atom ([H]) | 390.2 |
| C-H | CSCC([CH]CN)N(C)C + hydrogen atom ([H]) | 411.7 |
| N-H | CSCC(CC[NH])N(C)C + hydrogen atom ([H]) | 418.2 |

CSCC(Cl)CCC(=O)O

| bond | radicals formed | bond dissociation enthalpy (kJ/mol) |
| --- | --- | --- |
| C-S | C[S] + [CH2]C(Cl)CCC(=O)O | 307.7 |
| C-S | methyl radical ([CH3]) + O=C(O)CCC(Cl)C[S] | 312.9 |
| C-C | [CH2]SC + O=C(O)CC[CH]Cl | 342.8 |
| C-Cl | CSC[CH]CCC(=O)O + chlorine atom ([Cl]) | 355.6 |
| C-C | [CH2]C(Cl)CSC + [CH2]C(=O)O | 367.9 |
| C-C | CSC[CH]Cl + [CH2]CC(=O)O | 373.5 |
| C-H | CS[CH]C(Cl)CCC(=O)O + hydrogen atom ([H]) | 390.8 |
| C-H | CSCC(Cl)C[CH]C(=O)O + hydrogen atom ([H]) | 395.9 |
| C-C | [CH2]CC(Cl)CSC + O=[C]O | 396.5 |
| C-H | [CH2]SCC(Cl)CCC(=O)O + hydrogen atom ([H]) | 397.0 |
| C-H | CSC[C](Cl)CCC(=O)O + hydrogen atom ([H]) | 401.3 |
| C-H | CSCC(Cl)[CH]CC(=O)O + hydrogen atom ([H]) | 416.9 |
| C-O | CSCC(Cl)CC[C]=O + hydroxyl radical ([OH]) | 460.9 |
| O-H | CSCC(Cl)CCC([O])=O + hydrogen atom ([H]) | 462.3 |

CSCCC(CCl)c1ccccc1

| bond | radicals formed | bond dissociation enthalpy (kJ/mol) |
| --- | --- | --- |
| C-S | methyl radical ([CH3]) + [S]CCC(CCl)c1ccccc1 | 305.7 |
| C-S | C[S] + [CH2]CC(CCl)c1ccccc1 | 306.4 |
| C-C | CSCC[CH]c1ccccc1 + [CH2]Cl | 319.8 |
| C-C | [CH2]CSC + ClC[CH]c1ccccc1 | 320.9 |
| C-C | [CH2]SC + [CH2]C(CCl)c1ccccc1 | 344.4 |
| C-Cl | [CH2]C(CCSC)c1ccccc1 + chlorine atom ([Cl]) | 353.5 |
| C-H | CSCC[C](CCl)c1ccccc1 + hydrogen atom ([H]) | 365.7 |
| C-H | CS[CH]CC(CCl)c1ccccc1 + hydrogen atom ([H]) | 387.4 |
| C-H | [CH2]SCCC(CCl)c1ccccc1 + hydrogen atom ([H]) | 390.4 |
| C-H | CSCCC([CH]Cl)c1ccccc1 + hydrogen atom ([H]) | 404.9 |
| C-H | CSC[CH]C(CCl)c1ccccc1 + hydrogen atom ([H]) | 410.8 |
| C-C | CSCC[CH]CCl + phenyl radical ([c]1ccccc1) | 420.6 |
| C-H | CSCCC(CCl)c1c[c]ccc1 + hydrogen atom ([H]) | 467.5 |
| C-H | CSCCC(CCl)c1[c]cccc1 + hydrogen atom ([H]) | 470.0 |
| C-H | CSCCC(CCl)c1cc[c]cc1 + hydrogen atom ([H]) | 472.5 |

CSCCC(CO)CCN

| bond | radicals formed | bond dissociation enthalpy (kJ/mol) |
| --- | --- | --- |
| C-S | C[S] + [CH2]CC(CO)CCN | 300.1 |
| C-S | methyl radical ([CH3]) + NCCC(CO)CC[S] | 300.7 |
| C-C | [CH2]SC + [CH2]C(CO)CCN | 331.3 |
| C-C | [CH2]C(CO)CCSC + [CH2]N | 342.6 |
| C-C | [CH2]CSC + NCC[CH]CO | 355.9 |
| C-C | CSCC[CH]CCN + [CH2]O | 358.9 |
| C-N | [CH2]CC(CO)CCSC + amino radical ([NH2]) | 359.4 |
| C-C | CSCC[CH]CO + [CH2]CN | 367.3 |
| C-H | [CH2]SCCC(CO)CCN + hydrogen atom ([H]) | 378.1 |
| C-H | CS[CH]CC(CO)CCN + hydrogen atom ([H]) | 381.7 |
| C-H | CSCCC(CO)C[CH]N + hydrogen atom ([H]) | 385.7 |
| C-H | CSCCC([CH]O)CCN + hydrogen atom ([H]) | 389.7 |
| C-H | CSCC[C](CO)CCN + hydrogen atom ([H]) | 391.5 |
| C-O | [CH2]C(CCN)CCSC + hydroxyl radical ([OH]) | 399.0 |
| C-H | CSC[CH]C(CO)CCN + hydrogen atom ([H]) | 403.9 |
| C-H | CSCCC([CH]CN)CO + hydrogen atom ([H]) | 410.8 |
| N-H | CSCCC(CO)CC[NH] + hydrogen atom ([H]) | 424.0 |
| O-H | CSCCC(C[O])CCN + hydrogen atom ([H]) | 441.8 |